## Computed geometry (isolated molecules, Å, at the energy minimum)

41
C13H17ClF3N3O4
C 0.195 2.112 2.492
C 0.064 1.885 -0.795
F -1.113 -4.056 1.332
C -0.392 -1.822 1.764
F -0.601 -3.547 3.367
H -0.615 1.431 2.241
C 0.581 0.901 -0.004
N 3.013 -0.213 -0.569
H 1.182 -1.737 0.332
H -1.501 -0.056 -3.910
H -3.714 -1.442 -2.308
H -0.151 4.000 -0.507
N 1.660 0.951 0.892
H 3.684 0.521 1.264
O -1.988 -0.991 -1.401
C 1.539 1.524 2.164
H -3.071 -0.542 -4.561
C 0.106 -1.572 0.339
H 0.760 3.550 -1.942
C 0.570 3.283 -0.903
C -2.936 -0.692 -2.428
C -1.058 1.325 -1.484
O 4.339 -0.675 -0.697
F 0.944 -3.754 1.882
H 0.104 -1.288 3.546
H -3.373 0.288 -2.234
H -1.932 -1.768 -3.993
C 2.889 0.400 0.541
H 0.188 2.341 3.552
H -1.687 1.830 -2.196
H 0.044 3.030 1.924
Cl -2.111 -1.352 1.934
N -0.181 -0.257 -0.163
H -0.371 -2.291 -0.323
O 2.479 1.554 2.927
C -1.160 0.019 -1.078
O 0.401 -1.117 2.645
C -2.317 -0.768 -3.807
C -0.301 -3.326 2.086
H 1.502 3.400 -0.352
H 4.329 -1.077 -1.567
SMILES: CCOc1cc(C)c(N(/C=N/O)C(C)=O)n1C[C@@](O)(Cl)C(F)(F)F

41
C13H17ClF3N3O4
H 5.437 -1.168 -0.550
H -0.280 3.981 -0.191
H -3.765 -2.144 -0.370
C -0.146 -0.388 2.602
C 0.789 -0.090 -1.958
H -1.576 -0.568 -3.736
H -2.402 0.820 -3.023
H -0.555 1.473 1.700
H 0.916 0.481 3.958
O 2.302 -0.243 0.012
O -0.599 3.078 -0.258
Cl -1.814 -0.956 2.512
H 4.855 0.091 0.545
O -0.006 0.224 3.848
C -2.621 2.152 0.127
H -0.943 1.054 -3.981
N 0.048 0.248 0.135
H -2.010 -1.816 -0.306
C -3.320 -0.097 -0.226
F 0.714 -2.272 1.407
H 3.552 0.112 -1.586
F 0.479 -2.478 3.533
H -2.911 -1.495 -1.782
C 3.381 -0.654 -0.826
C 0.140 0.658 1.511
C -2.968 -1.482 -0.694
H 4.394 -1.595 0.813
C 1.139 -0.061 -0.635
N -2.282 0.859 -0.274
O -4.430 0.206 0.147
C 4.591 -0.843 0.052
F 2.039 -1.220 2.757
C 0.772 -1.624 2.563
N -1.934 3.228 0.172
C -1.009 0.494 -0.744
H 1.151 1.030 1.684
C -0.594 0.275 -2.023
H 1.430 -0.331 -2.788
H 3.101 -1.582 -1.328
C -1.424 0.400 -3.255
H -3.644 2.243 0.457
SMILES: CCOc1cc(C)c(N(/C=N\O)C(C)=O)n1C[C@@](O)(Cl)C(F)(F)F

29
C11H11N3O3S
H -2.316 -2.970 -0.184
H 0.689 3.626 3.458
N 1.117 -2.447 -5.102
O 0.222 0.592 -1.876
H 1.147 2.921 -1.170
H -0.652 0.242 2.570
C 0.262 1.088 -0.574
H 0.758 1.980 4.086
S -0.030 -1.380 -5.657
C -0.262 0.308 0.463
H -1.960 -1.373 1.698
C -1.484 -3.106 0.504
C 0.774 -0.997 -3.491
C 0.753 2.351 -0.341
C 0.238 2.110 2.006
O -0.733 -0.908 0.105
H -1.777 -3.826 1.266
C -0.262 0.828 1.750
H -0.800 2.738 3.782
C 1.032 -0.453 -2.123
C -1.114 -1.796 1.150
H -0.636 -3.507 -0.047
O 1.856 -0.899 -1.382
H 1.128 3.857 1.142
N 1.460 -2.107 -3.906
H -0.277 -1.917 1.841
C 0.221 2.645 3.410
N -0.091 -0.465 -4.333
C 0.739 2.866 0.955
SMILES: CCOc1cc(C)ccc1OC(=O)c1nnsn1